Computed positions (Å) and forces (eV/Å, ±0.009), distorted molecules. Atoms in the order of the SMILES, hydrogens last

C=NOC(=O)CCC:

Energy above the relaxed shape: 1.745 eV

atom x y z Fx Fy Fz
C1 -1.904 -2.672 1.956 -1.256 -2.149 1.930
N2 -0.915 -1.880 1.950 -1.287 -0.371 -0.440
O3 -1.236 -0.972 0.884 3.315 0.571 0.889
C4 -0.084 -0.176 0.763 -4.365 4.242 -5.621
O5 0.877 0.057 1.346 3.107 -1.653 3.527
C6 -0.450 0.978 -0.390 1.989 -2.360 2.198
C7 0.765 1.707 -0.887 2.464 -2.384 0.382
C8 1.812 0.737 -1.642 -4.277 -1.784 1.888
H9 -1.886 -3.478 2.835 -0.183 1.754 -2.282
H10 -2.781 -2.537 1.231 1.314 -0.463 1.226
H11 -1.108 1.535 0.197 -1.132 1.406 0.586
H12 -0.973 0.444 -1.085 -1.484 -0.937 -2.297
H13 0.552 2.494 -1.539 -0.617 1.288 -0.823
H14 1.332 2.065 -0.031 -0.200 0.414 0.093
H15 2.183 -0.033 -0.941 -0.312 0.342 -0.317
H16 1.267 0.234 -2.460 0.237 0.017 0.319
H17 2.612 1.180 -2.056 2.689 2.069 -1.255

CC(C)/C=C\COO:

Energy above the relaxed shape: 0.277 eV

atom x y z Fx Fy Fz
C1 0.991 -1.730 -0.253 0.202 -2.465 -1.935
C2 -0.066 -0.890 0.304 0.214 1.493 2.156
C3 -0.674 -1.544 1.556 -0.522 1.743 0.409
C4 0.563 0.443 0.693 -1.705 0.491 -0.895
C5 0.147 1.659 0.277 0.542 -0.127 0.729
C6 -0.965 1.991 -0.666 0.762 -1.908 -0.564
O7 -0.399 2.403 -1.919 -0.449 0.393 0.087
O8 0.162 1.244 -2.540 -1.082 -0.316 -0.563
H9 1.815 -1.901 0.426 0.182 -0.004 0.215
H10 1.381 -1.332 -1.202 -0.006 -0.045 0.351
H11 0.530 -2.737 -0.514 0.765 0.940 0.296
H12 -0.828 -0.727 -0.418 -0.668 0.121 -0.619
H13 -1.506 -0.918 1.969 0.709 -0.415 -0.327
H14 -1.095 -2.483 1.315 -0.337 -1.165 -0.238
H15 0.062 -1.662 2.354 0.052 -0.053 -0.129
H16 1.363 0.404 1.399 0.573 -0.122 0.315
H17 0.707 2.524 0.639 -0.132 -0.138 -0.076
H18 -1.517 2.835 -0.344 -0.575 0.797 0.294
H19 -1.629 1.110 -0.825 0.296 0.758 0.002
H20 1.037 1.248 -2.191 1.177 0.022 0.493

[SiH3]C=C=Cc1ccco1:

Energy above the relaxed shape: 0.255 eV

atom x y z Fx Fy Fz
Si1 -2.335 -1.445 2.176 1.538 -0.394 -0.418
C2 -2.300 -0.151 0.834 0.356 0.512 -0.730
C3 -1.447 -0.169 -0.177 -1.268 -0.212 1.713
C4 -0.560 -0.258 -1.119 0.208 -0.067 -0.281
C5 0.744 0.303 -1.050 2.141 0.794 -0.431
C6 1.453 1.060 -0.147 -1.094 -0.370 0.469
C7 2.713 1.293 -0.709 2.229 1.001 -0.752
C8 2.733 0.716 -1.961 -0.955 0.546 2.580
O9 1.563 0.104 -2.161 -1.435 -0.622 -0.138
H10 -3.599 -2.150 2.211 -0.479 -0.158 0.060
H11 -2.061 -0.789 3.476 -0.107 -0.110 -0.072
H12 -1.210 -2.455 1.852 -0.822 0.720 0.292
H13 -2.953 0.728 0.874 -0.002 -0.303 0.086
H14 -0.796 -0.778 -2.011 -0.255 -0.405 -0.776
H15 1.081 1.391 0.819 0.149 -0.109 -0.322
H16 3.565 1.893 -0.309 -1.069 -0.710 -0.239
H17 3.470 0.622 -2.688 0.868 -0.113 -1.040

O=C(F)[C@H]1CO1:

Energy above the relaxed shape: 0.217 eV

atom x y z Fx Fy Fz
O1 0.815 0.705 -2.166 0.302 0.932 -0.452
C2 0.150 0.698 -1.195 -0.373 -3.050 0.742
F3 -0.719 1.608 -0.827 -0.192 1.041 -0.123
C4 0.090 -0.516 -0.256 0.513 0.889 -1.092
C5 -0.060 -0.260 1.148 0.277 1.148 2.845
O6 -1.129 -0.761 0.427 -0.782 -0.427 -0.946
H7 0.651 -1.382 -0.600 -0.195 0.208 -0.040
H8 -0.238 0.787 1.534 0.515 -1.205 -0.531
H9 0.366 -0.967 1.877 -0.066 0.464 -0.401